Electron affinities of radicals, calculated (isolated molecules, 298.15 K, ±0.02 eV)

| radical | anion | electron affinity (eV) |
| --- | --- | --- |
| [C]#Cc1cc(N(C)C)n[nH]1 | [C-]#Cc1cc(N(C)C)n[nH]1 | 3.229 |
| C#CC1=CC(N(C)C)=N[N]1 | C#Cc1cc(N(C)C)n[n-]1 | 2.400 |